## Bonds broken and formed (calculated, gas phase, 298.15 K, bond dissociation enthalpies in kcal/mol, machine-learned potential, ±0.6 kcal/mol)

CC#CC1CC1c1cccs1 + OO → OC1CC1c1cccs1 + CC#CO; broken C-C in CC#CC1CC1c1cccs1 133.4, O-O in OO 50.1; formed C-O in OC1CC1c1cccs1 102.7, C-O in CC#CO 120.5; ΔH 183.5 - 223.2 = -39.7 kcal/mol